Calculated heats of reaction (gas phase, 298.15 K, ±0.016 to 0.05 eV)

reaction                                                                                                           type                                                reaction enthalpy (eV)  ΔG (eV)
CCNc1nc(C(C)=O)nc2cnccc12 + ClCl (chlorine) = CCNc1nc(C(C)=O)nc2c(Cl)nccc12 + Cl (hydrogen chloride)               chlorination of the aromatic ring                   -1.269                  -1.239
CCNc1nc(C(C)=O)nc2cnccc12 + ClCl (chlorine) = CCNc1nc(C(C)=O)nc2cncc(Cl)c12 + Cl (hydrogen chloride)               chlorination of the aromatic ring                   -1.167                  -1.125
CCNc1nc(C(C)=O)nc2cnccc12 + O[N+](=O)[O-] (nitric acid) = CCNc1nc(C(C)=O)nc2c([N+](=O)[O-])nccc12 + O (water)      nitration of the aromatic ring with nitric acid     -1.061                  -1.004
CCNc1nc(C(C)=O)nc2cnccc12 + CN (methylamine) = CCNc1nc(C(C)=NC)nc2cnccc12 + O (water)                              imine formation with methylamine                    -0.057                  -0.012
CCNc1nc(C(C)=O)nc2cnccc12 + ClCl (chlorine) = CC(=O)c1nc(NC(C)Cl)c2ccncc2n1 + Cl (hydrogen chloride)               chlorination of a saturated carbon                  -1.309                  -1.278
CCNc1nc(C(C)=O)nc2cnccc12 + NO (hydroxylamine) = CCNc1nc(C(C)=NO)nc2cnccc12 + O (water)                            oxime formation                                     -0.532                  -0.463
CCNc1nc(C(C)=O)nc2cnccc12 + ClCl (chlorine) = CC(=O)c1nc(NCCCl)c2ccncc2n1 + Cl (hydrogen chloride)                 chlorination of a saturated carbon                  -1.277                  -1.222
CCNc1nc(C(C)=O)nc2cnccc12 + CO (methanol) = CCNc1nc(C(C)(O)OC)nc2cnccc12                                           addition of methanol to the carbonyl group          -0.536                  0.058
BCCl + ClCl (chlorine) = BC(Cl)Cl + Cl (hydrogen chloride)                                                         chlorination of a saturated carbon                  -1.136                  -1.122
BCCl + O (water) = BCO + Cl (hydrogen chloride)                                                                    exchange of chlorine for hydroxyl                   0.373                   0.382
CC(=O)C1CC(CN)CCC1=O + NO (hydroxylamine) = CC(=O)C1CC(CN)CCC1=NO + O (water)                                      oxime formation                                     -0.472                  -0.384
CC(=O)C1CC(CN)CCC1=O + ClCl (chlorine) = CC(=O)C1CC(C(N)Cl)CCC1=O + Cl (hydrogen chloride)                         chlorination of a saturated carbon                  -1.543                  -1.497
CC(=O)C1CC(CN)CCC1=O + CN (methylamine) = CN=C1CCC(CN)CC1C(C)=O + O (water)                                        imine formation with methylamine                    -0.040                  0.022
CC(=O)C1CC(CN)CCC1=O + C#N (hydrogen cyanide) = CC(O)(C#N)C1CC(CN)CCC1=O                                           addition of hydrogen cyanide to the carbonyl group  -0.590                  -0.048
CC(=O)C1CC(CN)CCC1=O + O (water) = CC(=O)C1CC(CN)CCC1(O)O                                                          hydration of the carbonyl group                     -0.450                  0.099
CC(=O)C1CC(CN)CCC1=O + ClCl (chlorine) = CC(=O)C1CC(Cl)(CN)CCC1=O + Cl (hydrogen chloride)                         chlorination of a saturated carbon                  -1.495                  -1.438
CC(=O)C1CC(CN)CCC1=O + CO (methanol) = COC1(O)CCC(CN)CC1C(C)=O                                                     addition of methanol to the carbonyl group          -0.612                  -0.003
CC(=O)C1CC(CN)CCC1=O + [H][H] (hydrogen) = CC(O)C1CC(CN)CCC1=O                                                     hydrogenation of the C=O bond                       -0.724                  -0.302
CP(C)CC(F)CC=O + CO (methanol) = COC(O)CC(F)CP(C)C                                                                 addition of methanol to the carbonyl group          -0.520                  0.055
CP(C)CC(F)CC=O + C (methane) = C=O (formaldehyde) + CCC(F)CP(C)C                                                   exchange of groups with methane                     0.426                   0.357
CP(C)CC(F)CC=O + O (water) = CP(C)CC(F)CC(O)O                                                                      hydration of the carbonyl group                     -0.367                  0.136
CP(C)CC(F)CC=O + CN (methylamine) = CN=CCC(F)CP(C)C + O (water)                                                    imine formation with methylamine                    -0.221                  -0.160
CP(C)CC(F)CC=O + C (methane) = CC(F)CP(C)C + CC=O (acetaldehyde)                                                   exchange of groups with methane                     0.063                   -0.046
CP(C)CC(F)CC=O + ClCl (chlorine) = CP(CCl)CC(F)CC=O + Cl (hydrogen chloride)                                       chlorination of a saturated carbon                  -1.171                  -1.149
CP(C)CC(F)CC=O + ClCl (chlorine) = CP(C)CC(F)(Cl)CC=O + Cl (hydrogen chloride)                                     chlorination of a saturated carbon                  -1.345                  -1.307
CP(C)CC(F)CC=O + C#N (hydrogen cyanide) = CP(C)CC(F)CC(O)C#N                                                       addition of hydrogen cyanide to the carbonyl group  -0.633                  -0.134
CC(C)C(N)C(=O)NCCO + O (water) = CC(C)C(N)C(=O)O + NCCO (ethanolamine)                                             hydrolysis of the C(=O)-N bond                      0.385                   0.306
CC(C)C(N)C(=O)NCCO = CC(C)C(N)C(=O)NCC=O + [H][H] (hydrogen)                                                       loss of hydrogen from the alcohol                   0.842                   0.432
CC(C)C(N)C(=O)NCCO + ClCl (chlorine) = CC(C)C(N)C(=O)NCC(O)Cl + Cl (hydrogen chloride)                             chlorination of a saturated carbon                  -1.486                  -1.458
CC(C)C(N)C(=O)NCCO + C (methane) = CC (ethane) + CCC(N)C(=O)NCCO                                                   exchange of groups with methane                     0.272                   0.186
CC(C)C(N)C(=O)NCCO = C=CNC(=O)C(N)C(C)C + O (water)                                                                loss of water                                       0.369                   -0.141
CC(C)C(N)C(=O)NCCO + ClCl (chlorine) = CC(C)(Cl)C(N)C(=O)NCCO + Cl (hydrogen chloride)                             chlorination of a saturated carbon                  -1.344                  -1.290
O=[N+]([O-])c1cc(S)[nH]n1 + 3 [H][H] (hydrogen) = Nc1cc(S)[nH]n1 + 2 O (water)                                     reduction of the nitro group with hydrogen          -4.973                  -4.831
O=[N+]([O-])c1cc(S)[nH]n1 + ClCl (chlorine) = O=[N+]([O-])c1n[nH]c(S)c1Cl + Cl (hydrogen chloride)                 chlorination of the aromatic ring                   -0.939                  -0.940
O=[N+]([O-])c1cc(S)[nH]n1 + O[N+](=O)[O-] (nitric acid) = O=[N+]([O-])c1n[nH]c(S)c1[N+](=O)[O-] + O (water)        nitration of the aromatic ring with nitric acid     -0.842                  -0.761
O=C1NC(=O)C(Cc2ccccc2)C1CCO + ClCl (chlorine) = O=C1NC(=O)C(Cc2ccc(Cl)cc2)C1CCO + Cl (hydrogen chloride)           chlorination of the aromatic ring                   -1.258                  -1.239
O=C1NC(=O)C(Cc2ccccc2)C1CCO + ClCl (chlorine) = O=C1NC(=O)C(Cl)(CCO)C1Cc1ccccc1 + Cl (hydrogen chloride)           chlorination of a saturated carbon                  -1.109                  -1.083
O=C1NC(=O)C(Cc2ccccc2)C1CCO + ClCl (chlorine) = O=C1NC(=O)C(Cl)(Cc2ccccc2)C1CCO + Cl (hydrogen chloride)           chlorination of a saturated carbon                  -1.187                  -1.167
O=C1NC(=O)C(Cc2ccccc2)C1CCO + O[N+](=O)[O-] (nitric acid) = O=C1NC(=O)C(Cc2ccc([N+](=O)[O-])cc2)C1CCO + O (water)  nitration of the aromatic ring with nitric acid     -1.292                  -1.214
O=C1NC(=O)C(Cc2ccccc2)C1CCO = C=CC1C(=O)NC(=O)C1Cc1ccccc1 + O (water)                                              loss of water                                       0.477                   -0.026
O=C1NC(=O)C(Cc2ccccc2)C1CCO + C (methane) = CCC1C(=O)NC(=O)C1Cc1ccccc1 + CO (methanol)                             exchange of groups with methane                     0.314                   0.206
O=C1NC(=O)C(Cc2ccccc2)C1CCO + ClCl (chlorine) = O=C1NC(=O)C(Cc2cccc(Cl)c2)C1CCO + Cl (hydrogen chloride)           chlorination of the aromatic ring                   -1.253                  -1.229
O=C1NC(=O)C(Cc2ccccc2)C1CCO + C (methane) = CC1C(=O)NC(=O)C1Cc1ccccc1 + CCO (ethanol)                              exchange of groups with methane                     0.194                   0.064
NCCC(=O)ON=CC1CC1 + C (methane) = CC(=O)ON=CC1CC1 + CCN (ethylamine)                                               exchange of groups with methane                     0.171                   0.060
NCCC(=O)ON=CC1CC1 + [H][H] (hydrogen) = CC(C)C=NOC(=O)CCN                                                          opening of the three-membered ring with hydrogen    -1.582                  -1.235
NCCC(=O)ON=CC1CC1 + ClCl (chlorine) = NC(Cl)CC(=O)ON=CC1CC1 + Cl (hydrogen chloride)                               chlorination of a saturated carbon                  -1.451                  -1.433
NCCC(=O)ON=CC1CC1 + C (methane) = CCC(=O)ON=CC1CC1 + CN (methylamine)                                              exchange of groups with methane                     0.253                   0.128
NCCC(=O)ON=CC1CC1 + [H][H] (hydrogen) = NCCC(=O)ONCC1CC1                                                           hydrogenation of the C=N bond                       -0.750                  -0.373
NCCC(=O)ON=CC1CC1 + [H][H] (hydrogen) = CCCC=NOC(=O)CCN                                                            opening of the three-membered ring with hydrogen    -1.523                  -1.196
NCCC(=O)ON=CC1CC1 + ClCl (chlorine) = NCCC(=O)ON=CC1(Cl)CC1 + Cl (hydrogen chloride)                               chlorination of a saturated carbon                  -1.162                  -1.147